**Conformers (computed, isolated molecules, atoms numbered as in the SMILES, hydrogens last, ±0.004 eV)**

CC(C)[C@@H]1C[C@@H]2C[C@H]3NCCC[C@@H]3N[C@H]2C1

conformer: shape, relative energy (eV)
- 1: C1-C2-C4-C5 -54°, 0.000
- 2: C1-C2-C4-C5 63°, 0.025
- 3: C1-C2-C4-C5 -176°, 0.056
- 4: C1-C2-C4-C5 -62°, 0.079

CC(C)[C@@H]1C[C@@H]2CC[C@@H](S)C[C@H]2C[C@]1(C)CO

- 1: C1-C2-C4-C5 38°; C8-C9-S10-H34 63°; C13-C14-C16-O17 53°; C14-C16-O17-H45 175°; C2 on C4 equatorial; C7 on C6 equatorial; C11 on C12 equatorial; C15 on C14 equatorial; C16 on C14 axial; C5 on C6 equatorial; S10 on C9 equatorial; C13 on C12 equatorial, 0.000
- 2: C1-C2-C4-C5 38°; C8-C9-S10-H34 179°; C13-C14-C16-O17 53°; C14-C16-O17-H45 174°; C2 on C4 equatorial; C7 on C6 equatorial; C11 on C12 equatorial; C15 on C14 equatorial; C16 on C14 axial; C5 on C6 equatorial; S10 on C9 equatorial; C13 on C12 equatorial, 0.007
- 3: C1-C2-C4-C5 37°; C8-C9-S10-H34 -58°; C13-C14-C16-O17 52°; C14-C16-O17-H45 69°; C2 on C4 equatorial; C7 on C6 equatorial; C11 on C12 equatorial; C15 on C14 equatorial; C16 on C14 axial; C5 on C6 equatorial; S10 on C9 equatorial; C13 on C12 equatorial, 0.014
- 4: C1-C2-C4-C5 -85°; C8-C9-S10-H34 62°; C13-C14-C16-O17 165°; C14-C16-O17-H45 -70°; C2 on C4 equatorial; C7 on C6 equatorial; C11 on C12 equatorial; C15 on C14 equatorial; C16 on C14 axial; C5 on C6 equatorial; S10 on C9 equatorial; C13 on C12 equatorial, 0.034
- 5: C1-C2-C4-C5 -85°; C8-C9-S10-H34 -180°; C13-C14-C16-O17 165°; C14-C16-O17-H45 -69°; C2 on C4 equatorial; C7 on C6 equatorial; C11 on C12 equatorial; C15 on C14 equatorial; C16 on C14 axial; C5 on C6 equatorial; S10 on C9 equatorial; C13 on C12 equatorial, 0.043

CC(C)[C@@H]1C[C@@H]2CC[C@@H]2[C@@H]1CNc1cnn(/C=N\O)n1

- 1: C1-C2-C4-C5 -175°; C9-C10-C11-N12 57°; C10-C11-N12-C13 66°; C11-N12-C13-C14 31°; N15-N16-C17-N18 179°; hydrogen bond O19-H···N20 1.81 Å, 0.000
- 2: C1-C2-C4-C5 -174°; C9-C10-C11-N12 58°; C10-C11-N12-C13 179°; C11-N12-C13-C14 -169°; N15-N16-C17-N18 0°; hydrogen bond O19-H···N15 1.82 Å, 0.032
- 3: C1-C2-C4-C5 -161°; C9-C10-C11-N12 162°; C10-C11-N12-C13 168°; C11-N12-C13-C14 -167°; N15-N16-C17-N18 -179°; hydrogen bond O19-H···N20 1.81 Å, 0.100
- 4: C1-C2-C4-C5 -39°; C9-C10-C11-N12 53°; C10-C11-N12-C13 180°; C11-N12-C13-C14 24°; N15-N16-C17-N18 -180°; hydrogen bond O19-H···N20 1.81 Å, 0.127
- 5: C1-C2-C4-C5 -175°; C9-C10-C11-N12 59°; C10-C11-N12-C13 -169°; C11-N12-C13-C14 -167°; N15-N16-C17-N18 -179°, 0.139

CC(C)[C@@H]1C[C@@H]2CC[C@@H]2[C@H]1CNc1cnn(/C=N\O)n1

- 1: C1-C2-C4-C5 -56°; C9-C10-C11-N12 -166°; C10-C11-N12-C13 68°; C11-N12-C13-C14 -169°; N15-N16-C17-N18 178°; hydrogen bond O19-H···N20 1.79 Å, 0.000
- 2: C1-C2-C4-C5 -57°; C9-C10-C11-N12 -163°; C10-C11-N12-C13 68°; C11-N12-C13-C14 27°; N15-N16-C17-N18 -179°; hydrogen bond O19-H···N20 1.81 Å, 0.032
- 3: C1-C2-C4-C5 -59°; C9-C10-C11-N12 -71°; C10-C11-N12-C13 178°; C11-N12-C13-C14 -167°; N15-N16-C17-N18 0°; hydrogen bond O19-H···N15 1.82 Å, 0.039
- 4: C1-C2-C4-C5 -74°; C9-C10-C11-N12 60°; C10-C11-N12-C13 87°; C11-N12-C13-C14 32°; N15-N16-C17-N18 180°; hydrogen bond O19-H···N20 1.81 Å, 0.052
- 5: C1-C2-C4-C5 68°; C9-C10-C11-N12 -163°; C10-C11-N12-C13 -178°; C11-N12-C13-C14 -24°; N15-N16-C17-N18 179°; hydrogen bond O19-H···N20 1.81 Å, 0.077

CC(C)[C@@H]1C[C@@H]2CC[C@H]2[C@@H]1CNc1cnn(/C=N\O)n1

- 1: C1-C2-C4-C5 -161°; C9-C10-C11-N12 65°; C10-C11-N12-C13 71°; C11-N12-C13-C14 -165°; N15-N16-C17-N18 178°; hydrogen bond O19-H···N20 1.80 Å, 0.000
- 2: C1-C2-C4-C5 -68°; C9-C10-C11-N12 62°; C10-C11-N12-C13 67°; C11-N12-C13-C14 36°; N15-N16-C17-N18 -178°; hydrogen bond O19-H···N20 1.81 Å, 0.019
- 3: C1-C2-C4-C5 -39°; C9-C10-C11-N12 61°; C10-C11-N12-C13 174°; C11-N12-C13-C14 -167°; N15-N16-C17-N18 -180°; hydrogen bond O19-H···N20 1.80 Å, 0.032
- 4: C1-C2-C4-C5 54°; C9-C10-C11-N12 64°; C10-C11-N12-C13 -174°; C11-N12-C13-C14 -22°; N15-N16-C17-N18 1°; hydrogen bond O19-H···N15 1.81 Å, 0.034
- 5: C1-C2-C4-C5 55°; C9-C10-C11-N12 173°; C10-C11-N12-C13 165°; C11-N12-C13-C14 -30°; N15-N16-C17-N18 179°; hydrogen bond O19-H···N20 1.81 Å, 0.045

CC(C)[C@@H]1C[C@@H]2CC[C@H]2S1

- 1: C1-C2-C4-C5 -178°, 0.000
- 2: C1-C2-C4-C5 -171°, 0.016